Conformers of CC(=O)[C@@H]1C[C@@H](S)S[C@@H]2CSCC[C@@H]21 (calculated, gas phase, atoms numbered as in the SMILES, hydrogens last, machine-learned potential, ±0.4 kJ/mol)

conformer  shape                                                                                                                                                    energy above the lowest (kJ/mol)
1          C1-C2-C4-C5 -122°; C5-C6-S7-H22 62°; C2 on C4 axial; S7 on C6 equatorial; C10 on C9 axial; C13 on C14 equatorial; S8 on C9 equatorial; C4 on C14 axial   0.0
2          C1-C2-C4-C5 -173°; C5-C6-S7-H22 178°                                                                                                                     2.9
3          C1-C2-C4-C5 -174°; C5-C6-S7-H22 -45°                                                                                                                     4.8
4          C1-C2-C4-C5 -48°; C5-C6-S7-H22 -52°                                                                                                                      7.9
5          C1-C2-C4-C5 -125°; C5-C6-S7-H22 -77°; C2 on C4 axial; S7 on C6 equatorial; C10 on C9 axial; C13 on C14 equatorial; S8 on C9 equatorial; C4 on C14 axial  8.0